Computed geometry and vibrations (gas phase, Å, at the energy minimum):

C=C[C@H]1N[C@H]2CC[C@@H](OC3CC3)[C@@]12C(C)C, C14H23NO:

Frequencies (harmonic, cm-1): 34, 50, 66, 74, 87, 119, 139, 173, 218, 233, 244, 257, 276, 297, 305, 341, 360, 367, 429, 435, 464, 494, 552, 582, 622, 655, 669, 756, 772, 821, 841, 845, 854, 911, 918, 930, 930, 937, 966, 976, 984, 989, 1006, 1012, 1018, 1043, 1046, 1059, 1067, 1074, 1105, 1111, 1126, 1136, 1166, 1175, 1186, 1199, 1208, 1212, 1224, 1240, 1247, 1258, 1304, 1308, 1316, 1325, 1342, 1356, 1366, 1373, 1379, 1385, 1396, 1406, 1424, 1426, 1459, 1469, 1479, 1490, 1497, 1498, 1511, 1511, 1515, 1687, 2978, 2990, 3003, 3030, 3032, 3033, 3052, 3065, 3101, 3104, 3106, 3110, 3111, 3114, 3121, 3137, 3148, 3154, 3186, 3231, 3239, 3251, 3539
Zero-point energy: 218.6 kcal/mol
Entropy at 298.15 K (vibrations below 60 cm^-1 counted as 60): 535.3 J/(mol K)
Rotational constants (GHz): 0.633, 0.445, 0.422

39
C=C[C@H]1N[C@H]2CC[C@@H](OC3CC3)[C@@]12C(C)C
H 3.5195 -1.2218 -0.0040
H -1.7065 2.1356 -0.9333
H -1.7170 -0.9257 1.6023
H 0.5920 1.3998 -0.8505
H -0.4023 1.5849 3.4876
C -1.0250 -1.7295 1.3904
H -1.3218 3.9381 1.6710
H 0.0332 -3.3828 2.1561
C -0.1725 2.4614 2.9016
H 2.0889 -1.4889 1.0039
C 1.6493 -0.9996 -1.0685
C -0.5513 -1.8520 -0.0167
H -2.2682 0.6174 -0.2154
N -1.6351 -1.8173 -1.0305
C 2.5002 -0.8882 0.1927
C 0.0825 2.2210 1.4576
C -0.8386 -0.9553 -1.9335
H -0.9669 0.9323 -2.9641
C 0.1790 -0.7005 -0.7853
H 0.4004 3.2242 3.4054
H 3.2253 -0.5048 -2.4564
H 1.6827 -2.0411 -1.4072
H -1.8862 -2.7216 -1.4056
H 1.6115 -0.1858 -3.0904
C -1.5399 0.3616 -2.2284
H 0.8318 2.8243 0.9536
H -1.0218 -2.4690 3.3666
H 0.0720 -2.7507 -0.0928
O 0.0569 0.8881 1.0563
C -1.5213 1.0648 -0.8715
H 2.5386 0.1437 0.5412
C -0.1210 0.7380 -0.3403
H -2.5457 0.2101 -2.6185
C -1.1976 2.8846 1.8722
C -0.6557 -2.5711 2.3552
H 2.3309 0.8972 -1.8958
H -0.4375 -1.4610 -2.8141
C 2.2302 -0.1469 -2.1927
H -2.0927 2.2864 1.8017

O=P(O)(O)OCCCCC(F)(F)F, C5H10F3O4P:

Frequencies (harmonic, cm-1): 45, 54, 62, 72, 116, 146, 184, 190, 225, 276, 312, 340, 363, 372, 394, 416, 474, 477, 520, 523, 546, 558, 668, 746, 792, 842, 859, 899, 932, 963, 998, 1023, 1060, 1067, 1089, 1116, 1134, 1156, 1203, 1248, 1276, 1288, 1314, 1322, 1363, 1374, 1402, 1430, 1444, 1485, 1497, 1517, 1529, 3039, 3059, 3069, 3079, 3093, 3103, 3126, 3136, 3799, 3857
Zero-point energy: 107.3 kcal/mol
Entropy at 298.15 K (vibrations below 60 cm^-1 counted as 60): 493.7 J/(mol K)
Rotational constants (GHz): 1.131, 0.447, 0.375

23
O=P(O)(O)OCCCCC(F)(F)F
C -2.5517 -0.1521 -0.5365
P 1.6593 0.4192 -1.4005
H -0.9513 1.0724 -0.0048
H -2.1055 0.7645 1.2972
O 3.1121 0.4648 -2.0029
H -0.2721 -1.4037 0.1476
F -1.9440 -0.6557 -1.6397
F -3.3303 0.8462 -0.9540
F -3.3540 -1.1191 -0.0780
O 1.0122 -0.7832 -2.1980
H 3.1176 0.7326 -2.9255
H 0.0524 -0.7003 -2.2379
H 2.3071 0.6959 1.8617
H 0.9746 -1.2849 2.2651
C 0.4535 -0.4023 1.8935
C -1.5486 0.3015 0.4826
O 1.9784 -0.1325 0.0318
C -0.6898 -0.8525 0.9908
H 1.0155 1.4622 0.9272
H 0.0641 0.1309 2.7648
C 1.4553 0.5085 1.2124
H -1.3190 -1.5548 1.5367
O 0.8645 1.6425 -1.4338

NC(=O)/N=C/C=C\OC(F)(F)F, C5H5F3N2O2:

Frequencies (harmonic, cm-1): 19, 27, 60, 85, 160, 175, 178, 215, 227, 384, 425, 452, 463, 479, 587, 623, 626, 634, 673, 749, 769, 804, 900, 940, 951, 1045, 1073, 1110, 1192, 1220, 1247, 1275, 1326, 1347, 1369, 1452, 1610, 1660, 1710, 1787, 3112, 3214, 3232, 3626, 3771
Zero-point energy: 70.0 kcal/mol
Entropy at 298.15 K (vibrations below 60 cm^-1 counted as 60): 456.5 J/(mol K)
Rotational constants (GHz): 2.560, 0.321, 0.300

17
NC(=O)/N=C/C=C\OC(F)(F)F
H -2.4915 -1.5149 0.1769
N 1.8978 -0.5610 0.1689
C -3.3929 0.7197 -0.2562
H 0.4525 0.8763 -0.1398
C -0.3967 -1.1261 0.1861
H -0.1443 -2.1571 0.3809
H 4.2337 -0.9664 0.3404
O 2.5993 1.6599 -0.2233
N 4.1061 0.0125 0.1752
F -3.5748 1.9997 -0.4867
O -2.0607 0.4991 -0.1694
F -3.9487 0.0171 -1.2419
C 2.8586 0.4999 0.0137
F -4.0250 0.3861 0.8677
H 4.8897 0.6275 0.0737
C 0.6838 -0.1703 0.0551
C -1.6868 -0.8020 0.0788